Bonds broken and formed, computed (gas phase, 298.15 K, bond dissociation enthalpies in kJ/mol, ±2 kJ/mol)

CC(C)(CS)S(C)(=O)=O + CCl → CSCC(C)(C)S(C)(=O)=O + Cl: ΔH -23 kJ/mol
  broken: S-H in CC(C)(CS)S(C)(=O)=O 362, C-Cl in CCl 350
  formed: S-C in CSCC(C)(C)S(C)(=O)=O 304, H-Cl in Cl 431